Conformers (computed, isolated molecules, atoms numbered as in the SMILES, hydrogens last, ±0.004 eV)

**COC(=O)[C@@H]1CC[C@@H]2C[C@@H](CN)[C@H](C(=O)c3nnns3)C[C@H]21**

conformer: shape, energy above the lowest (eV)
1: C1-O2-C3-O4 2°; O2-C3-C5-C6 -160°; C9-C10-C11-N12 -58°; C10-C11-N12-H37 -57°; C10-C13-C14-O15 -111°; C7 on C8 equatorial; C11 on C10 axial; C14 on C13 axial; C5 on C22 equatorial, 0.000
2: C1-O2-C3-O4 -2°; O2-C3-C5-C6 41°; C9-C10-C11-N12 -59°; C10-C11-N12-H37 -69°; C10-C13-C14-O15 -113°; C7 on C8 equatorial; C11 on C10 axial; C14 on C13 axial; C5 on C22 equatorial, 0.011
3: C1-O2-C3-O4 0°; O2-C3-C5-C6 -65°; C9-C10-C11-N12 -58°; C10-C11-N12-H37 -68°; C10-C13-C14-O15 -109°; C7 on C8 equatorial; C11 on C10 axial; C14 on C13 axial; C5 on C22 equatorial, 0.024
4: C1-O2-C3-O4 1°; O2-C3-C5-C6 -172°; C9-C10-C11-N12 -170°; C10-C11-N12-H37 -168°; C10-C13-C14-O15 125°, 0.044
5: C1-O2-C3-O4 -1°; O2-C3-C5-C6 -68°; C9-C10-C11-N12 65°; C10-C11-N12-H37 78°; C10-C13-C14-O15 -14°; C7 on C8 equatorial; C11 on C10 axial; C14 on C13 axial; C5 on C22 equatorial, 0.057

**COC(=O)[C@@H]1CC[C@@H]2C[C@@H]3OC[C@@H]([Si](C)(C)C)[C@]3(C)[C@H]21**

1: C1-O2-C3-O4 -1°; O2-C3-C5-C6 -94°; C12-C13-Si14-C15 -58°, 0.000
2: C1-O2-C3-O4 1°; O2-C3-C5-C6 -154°; C12-C13-Si14-C15 56°, 0.035
3: C1-O2-C3-O4 4°; O2-C3-C5-C6 76°; C12-C13-Si14-C15 -56°, 0.063
4: C1-O2-C3-O4 -1°; O2-C3-C5-C6 -75°; C12-C13-Si14-C15 -62°, 0.063

**COC(=O)[C@@H]1CC[C@@H]2C[C@H]3OC[C@@H]([Si](C)(C)C)[C@]3(C)[C@H]21**

1: C1-O2-C3-O4 -1°; O2-C3-C5-C6 -99°; C12-C13-Si14-C15 54°, 0.000
2: C1-O2-C3-O4 3°; O2-C3-C5-C6 75°; C12-C13-Si14-C15 60°, 0.062
3: C1-O2-C3-O4 0°; O2-C3-C5-C6 -78°; C12-C13-Si14-C15 -111°, 0.080

**COC(=O)[C@@H]1CC[C@@H]2C[C@H]3OC[C@H]([Si](C)(C)C)[C@@]3(C)[C@@H]21**

1: C1-O2-C3-O4 1°; O2-C3-C5-C6 174°; C12-C13-Si14-C15 -60°, 0.000
2: C1-O2-C3-O4 2°; O2-C3-C5-C6 178°; C12-C13-Si14-C15 56°, 0.004
3: C1-O2-C3-O4 -1°; O2-C3-C5-C6 -7°; C12-C13-Si14-C15 175°, 0.010
4: C1-O2-C3-O4 0°; O2-C3-C5-C6 -110°; C12-C13-Si14-C15 66°, 0.018

**COC(=O)[C@@H]1CC[C@@H]2CC[C@](CN)(NO)C[C@H]2C1**

1: C1-O2-C3-O4 1°; O2-C3-C5-C6 170°; C10-C11-C12-N13 -177°; C11-C12-N13-H34 -59°; C10-C11-N14-O15 63°; C3 on C5 axial; C9 on C8 equatorial; C16 on C17 equatorial; C7 on C8 equatorial; C12 on C11 equatorial; N14 on C11 axial; C18 on C17 equatorial, 0.000
2: C1-O2-C3-O4 1°; O2-C3-C5-C6 -170°; C10-C11-C12-N13 -171°; C11-C12-N13-H34 -55°; C10-C11-N14-O15 73°, 0.060
3: C1-O2-C3-O4 -1°; O2-C3-C5-C6 49°; C10-C11-C12-N13 -171°; C11-C12-N13-H34 67°; C10-C11-N14-O15 73°, 0.085
4: C1-O2-C3-O4 0°; O2-C3-C5-C6 48°; C10-C11-C12-N13 -64°; C11-C12-N13-H34 76°; C10-C11-N14-O15 57°; hydrogen bond O15-H···N13 1.93 Å, 0.097
5: C1-O2-C3-O4 1°; O2-C3-C5-C6 -169°; C10-C11-C12-N13 -78°; C11-C12-N13-H34 -175°; C10-C11-N14-O15 165°; hydrogen bond O15-H···N13 2.18 Å, 0.103

**COC(=O)[C@@H]1CC[C@@H]2CC[C@@H](NC(=O)c3ccnc(CN)c3)C[C@@H]21**

1: C1-O2-C3-O4 3°; O2-C3-C5-C6 -154°; C10-C11-N12-C13 -160°; C11-N12-C13-O14 -2°; N12-C13-C15-C16 20°, 0.000
2: C1-O2-C3-O4 3°; O2-C3-C5-C6 -153°; C10-C11-N12-C13 -161°; C11-N12-C13-O14 -1°; N12-C13-C15-C16 24°, 0.025
3: C1-O2-C3-O4 -2°; O2-C3-C5-C6 21°; C10-C11-N12-C13 -158°; C11-N12-C13-O14 0°; N12-C13-C15-C16 -154°, 0.034
4: C1-O2-C3-O4 1°; O2-C3-C5-C6 -174°; C10-C11-N12-C13 174°; C11-N12-C13-O14 -152°; N12-C13-C15-C16 48°; C7 on C8 axial; N12 on C11 axial; C5 on C24 equatorial, 0.037
5: C1-O2-C3-O4 0°; O2-C3-C5-C6 -21°; C10-C11-N12-C13 -144°; C11-N12-C13-O14 6°; N12-C13-C15-C16 -151°; C7 on C8 axial; N12 on C11 axial; C5 on C24 equatorial, 0.071